Conformers, computed (isolated molecules, atoms numbered as in the SMILES, hydrogens last, machine-learned potential, ±0.4 kJ/mol)

**CSc1cccc(OCC#N)c1**

conformer: shape | ΔE (kJ/mol)
1: C1-S2-C3-C4 -178°; C6-C7-O8-C9 -4°; C7-O8-C9-C10 73° | 0.0
2: C1-S2-C3-C4 2°; C6-C7-O8-C9 3°; C7-O8-C9-C10 -73° | 1.4
3: C1-S2-C3-C4 -180°; C6-C7-O8-C9 -1°; C7-O8-C9-C10 -178° | 2.5
4: C1-S2-C3-C4 119°; C6-C7-O8-C9 175°; C7-O8-C9-C10 71° | 3.0
5: C1-S2-C3-C4 -64°; C6-C7-O8-C9 -177°; C7-O8-C9-C10 -73° | 5.4

**O=S(=O)([C@H]1CSC[C@H]2CCC[C@H]2C1)[C@H]1CCC[C@H]1CCO**

1: O1-S2-C4-C5 31°; O1-S2-C14-C15 165°; C17-C18-C19-C20 -173°; C18-C19-C20-O21 57°; C19-C20-O21-H49 178° | 0.0
2: O1-S2-C4-C5 -61°; O1-S2-C14-C15 166°; C17-C18-C19-C20 -64°; C18-C19-C20-O21 -177°; C19-C20-O21-H49 -177° | 3.2
3: O1-S2-C4-C5 -58°; O1-S2-C14-C15 177°; C17-C18-C19-C20 44°; C18-C19-C20-O21 141°; C19-C20-O21-H49 -72°; hydrogen bond O21-H···O1 2.16 Å | 6.7
4: O1-S2-C4-C5 52°; O1-S2-C14-C15 64°; C17-C18-C19-C20 -90°; C18-C19-C20-O21 60°; C19-C20-O21-H49 177° | 7.4
5: O1-S2-C4-C5 171°; O1-S2-C14-C15 -58°; C17-C18-C19-C20 -59°; C18-C19-C20-O21 -61°; C19-C20-O21-H49 75° | 10.5

**O=S(=O)([C@H]1CSC[C@H]2CCC[C@H]2C1)[C@H]1CCC[C@@H]1CCO**

1: O1-S2-C4-C5 177°; O1-S2-C14-C15 -55°; C17-C18-C19-C20 -49°; C18-C19-C20-O21 -66°; C19-C20-O21-H49 -173° | 0.0
2: O1-S2-C4-C5 -80°; O1-S2-C14-C15 58°; C17-C18-C19-C20 173°; C18-C19-C20-O21 176°; C19-C20-O21-H49 62° | 1.5
3: O1-S2-C4-C5 39°; O1-S2-C14-C15 -45°; C17-C18-C19-C20 -173°; C18-C19-C20-O21 83°; C19-C20-O21-H49 75° | 3.1
4: O1-S2-C4-C5 176°; O1-S2-C14-C15 -57°; C17-C18-C19-C20 73°; C18-C19-C20-O21 71°; C19-C20-O21-H49 -59° | 4.2
5: O1-S2-C4-C5 -87°; O1-S2-C14-C15 68°; C17-C18-C19-C20 71°; C18-C19-C20-O21 66°; C19-C20-O21-H49 -175° | 9.2

**O=S(=O)([C@H]1CSC[C@H]2CCC[C@H]2C1)[C@@H]1CCC[C@H]1CCO**

1: O1-S2-C4-C5 170°; O1-S2-C14-C15 156°; C17-C18-C19-C20 -174°; C18-C19-C20-O21 62°; C19-C20-O21-H49 -82°; hydrogen bond O21-H···O1 1.95 Å | 0.0
2: O1-S2-C4-C5 -171°; O1-S2-C14-C15 74°; C17-C18-C19-C20 -170°; C18-C19-C20-O21 58°; C19-C20-O21-H49 64° | 10.2
3: O1-S2-C4-C5 39°; O1-S2-C14-C15 71°; C17-C18-C19-C20 -66°; C18-C19-C20-O21 -66°; C19-C20-O21-H49 80° | 15.6
4: O1-S2-C4-C5 56°; O1-S2-C14-C15 60°; C17-C18-C19-C20 63°; C18-C19-C20-O21 63°; C19-C20-O21-H49 39°; hydrogen bond O21-H···O3 2.01 Å | 21.4
5: O1-S2-C4-C5 -178°; O1-S2-C14-C15 32°; C17-C18-C19-C20 70°; C18-C19-C20-O21 83°; C19-C20-O21-H49 -175° | 21.5